## Conformers of CC[C@@H]1S[C@]2(S(N)(=O)=O)O[C@@H]2[C@@H]1C(F)F (calculated, isolated molecules, atoms numbered as in the SMILES, hydrogens last, ±0.4 kJ/mol)

{"conformer": "1", "shape": "C1-C2-C3-S4 -63°; S4-C5-S6-N7 -85°; C5-S6-N7-H22 -64°; C11-C12-C13-F14 177°", "relative_energy_kj_per_mol": 0.0}
{"conformer": "2", "shape": "C1-C2-C3-S4 -63°; S4-C5-S6-N7 -79°; C5-S6-N7-H22 120°; C11-C12-C13-F14 177°", "relative_energy_kj_per_mol": 2.9}
{"conformer": "3", "shape": "C1-C2-C3-S4 -64°; S4-C5-S6-N7 66°; C5-S6-N7-H22 -110°; C11-C12-C13-F14 177°", "relative_energy_kj_per_mol": 7.4}
{"conformer": "4", "shape": "C1-C2-C3-S4 -63°; S4-C5-S6-N7 -79°; C5-S6-N7-H22 -105°; C11-C12-C13-F14 68°", "relative_energy_kj_per_mol": 11.0}